Electron affinities of radicals (computed, isolated molecules, 298.15 K, ±0.5 kcal/mol)

radical,anion,electron affinity (kcal/mol)
CCCC1=N[N]N=N1,CCCc1nn[n-]n1,89.9